Bonds broken and formed (computed, gas phase, 298.15 K, bond dissociation enthalpies in kJ/mol, ±3 kJ/mol)

CC(C)(C)c1ccc2ccc(C=O)nc2c1 + bromine (BrBr) → CC(C)(C)Br + O=Cc1ccc2ccc(Br)cc2n1
Broken: C-C in CC(C)(C)c1ccc2ccc(C=O)nc2c1 416.6, Br-Br in bromine (BrBr) 192.5
Formed: C-Br in CC(C)(C)Br 297.3, C-Br in O=Cc1ccc2ccc(Br)cc2n1 342.1
ΔH = 609.1 - 639.4 = -30.3 kJ/mol

CC(C)(C)c1ccc2ccc(N)nc2c1 + chlorine (ClCl) → CC(C)(C)Cl + Nc1ccc2ccc(Cl)cc2n1
Broken: C-C in CC(C)(C)c1ccc2ccc(N)nc2c1 409.9, Cl-Cl in chlorine (ClCl) 242.0
Formed: C-Cl in CC(C)(C)Cl 357.3, C-Cl in Nc1ccc2ccc(Cl)cc2n1 405.6
ΔH = 651.9 - 762.9 = -111.0 kJ/mol